Conformers, calculated (isolated molecules, atoms numbered as in the SMILES, hydrogens last, machine-learned potential, ±0.1 kcal/mol):

**C[Si](C)(C)N1CN[C@@H]2C[C@@H](NC(=O)c3cc(NO)cc(F)n3)N[C@@H]21**

| conformer | shape | relative energy (kcal/mol) |
| --- | --- | --- |
| 1 | C1-Si2-N5-C6 -74°; C9-C10-N11-C12 -91°; C10-N11-C12-O13 0°; N11-C12-C14-C15 -179°; C15-C16-N17-O18 160° | 0.00 |
| 2 | C1-Si2-N5-C6 48°; C9-C10-N11-C12 -93°; C10-N11-C12-O13 -1°; N11-C12-C14-C15 179°; C15-C16-N17-O18 -26° | 0.90 |
| 3 | C1-Si2-N5-C6 70°; C9-C10-N11-C12 66°; C10-N11-C12-O13 -1°; N11-C12-C14-C15 -179°; C15-C16-N17-O18 -25°; hydrogen bond N23-H···O13 2.22 Å | 0.94 |
| 4 | C1-Si2-N5-C6 -47°; C9-C10-N11-C12 -93°; C10-N11-C12-O13 0°; N11-C12-C14-C15 179°; C15-C16-N17-O18 160° | 1.94 |
| 5 | C1-Si2-N5-C6 172°; C9-C10-N11-C12 -88°; C10-N11-C12-O13 -1°; N11-C12-C14-C15 -180°; C15-C16-N17-O18 26° | 2.26 |

**C[Si](C)(C)N1CN[C@@H]2C[C@H](NC(=O)c3cc(NO)cc(F)n3)N[C@@H]21**

| conformer | shape | relative energy (kcal/mol) |
| --- | --- | --- |
| 1 | C1-Si2-N5-C6 -59°; C9-C10-N11-C12 174°; C10-N11-C12-O13 -5°; N11-C12-C14-C15 178°; C15-C16-N17-O18 -161° | 0.00 |
| 2 | C1-Si2-N5-C6 -55°; C9-C10-N11-C12 109°; C10-N11-C12-O13 0°; N11-C12-C14-C15 179°; C15-C16-N17-O18 -160° | 0.55 |
| 3 | C1-Si2-N5-C6 -40°; C9-C10-N11-C12 69°; C10-N11-C12-O13 -1°; N11-C12-C14-C15 -179°; C15-C16-N17-O18 -26° | 1.09 |
| 4 | C1-Si2-N5-C6 62°; C9-C10-N11-C12 115°; C10-N11-C12-O13 -3°; N11-C12-C14-C15 -180°; C15-C16-N17-O18 26° | 1.45 |
| 5 | C1-Si2-N5-C6 -61°; C9-C10-N11-C12 106°; C10-N11-C12-O13 -1°; N11-C12-C14-C15 180°; C15-C16-N17-O18 26° | 1.52 |

**O=C[C@@]1(B(O)O)c2nnccc2[C@@H]2CCCC[C@]21C=O**

| conformer | shape | relative energy (kcal/mol) |
| --- | --- | --- |
| 1 | O1-C2-C3-B4 -128°; C2-C3-B4-O5 104°; C3-B4-O5-H22 2°; C3-B4-O6-H23 176°; C17-C18-C19-O20 -135°; C12 on C13 equatorial; C19 on C18 axial; C3 on C18 equatorial; hydrogen bond O5-H···N8 1.88 Å | 0.00 |
| 2 | O1-C2-C3-B4 127°; C2-C3-B4-O5 -89°; C3-B4-O5-H22 177°; C3-B4-O6-H23 7°; C17-C18-C19-O20 -138°; C12 on C13 equatorial; C19 on C18 axial; C3 on C18 equatorial; hydrogen bond O6-H···N8 1.89 Å | 0.35 |
| 3 | O1-C2-C3-B4 -131°; C2-C3-B4-O5 -72°; C3-B4-O5-H22 178°; C3-B4-O6-H23 0°; C17-C18-C19-O20 10°; C12 on C13 equatorial; C19 on C18 axial; C3 on C18 equatorial; hydrogen bond O6-H···N8 1.91 Å | 1.38 |
| 4 | O1-C2-C3-B4 60°; C2-C3-B4-O5 122°; C3-B4-O5-H22 -11°; C3-B4-O6-H23 13°; C17-C18-C19-O20 -130°; C12 on C13 equatorial; C19 on C18 axial; C3 on C18 equatorial; hydrogen bond O5-H···N8 1.99 Å; hydrogen bond O6-H···O1 2.19 Å | 3.17 |
| 5 | O1-C2-C3-B4 -140°; C2-C3-B4-O5 166°; C3-B4-O5-H22 178°; C3-B4-O6-H23 -179°; C17-C18-C19-O20 18°; C12 on C13 equatorial; C19 on C18 axial; C3 on C18 equatorial | 10.02 |

**O=C[C@@]1(B(O)O)c2nnccc2[C@H]2CCCC[C@]21C=O**

| conformer | shape | relative energy (kcal/mol) |
| --- | --- | --- |
| 1 | O1-C2-C3-B4 -121°; C2-C3-B4-O5 -73°; C3-B4-O5-H22 175°; C3-B4-O6-H23 6°; C17-C18-C19-O20 125°; C12 on C13 equatorial; C19 on C18 equatorial; C3 on C18 axial; hydrogen bond O6-H···N8 1.95 Å | 0.00 |
| 2 | O1-C2-C3-B4 48°; C2-C3-B4-O5 153°; C3-B4-O5-H22 177°; C3-B4-O6-H23 4°; C17-C18-C19-O20 -125°; C12 on C13 axial; C19 on C18 axial; C3 on C18 equatorial; hydrogen bond O6-H···O1 1.94 Å | 1.72 |
| 3 | O1-C2-C3-B4 60°; C2-C3-B4-O5 142°; C3-B4-O5-H22 -8°; C3-B4-O6-H23 8°; C17-C18-C19-O20 -122°; C12 on C13 axial; C19 on C18 axial; C3 on C18 equatorial; hydrogen bond O6-H···O1 2.03 Å | 4.98 |
| 4 | O1-C2-C3-B4 52°; C2-C3-B4-O5 145°; C3-B4-O5-H22 -10°; C3-B4-O6-H23 7°; C17-C18-C19-O20 5°; C12 on C13 axial; C19 on C18 axial; C3 on C18 equatorial; hydrogen bond O6-H···O1 1.97 Å | 5.43 |
| 5 | O1-C2-C3-B4 57°; C2-C3-B4-O5 121°; C3-B4-O5-H22 -12°; C3-B4-O6-H23 15°; C17-C18-C19-O20 -113°; hydrogen bond O5-H···N8 2.04 Å; hydrogen bond O6-H···O1 2.18 Å | 7.52 |

**O=C[C@]1(B(O)O)c2nnccc2[C@@H]2CCCC[C@]21C=O**

| conformer | shape | relative energy (kcal/mol) |
| --- | --- | --- |
| 1 | O1-C2-C3-B4 -35°; C2-C3-B4-O5 24°; C3-B4-O5-H22 -4°; C3-B4-O6-H23 180°; C17-C18-C19-O20 20°; C12 on C13 equatorial; C19 on C18 axial; C3 on C18 equatorial; hydrogen bond O5-H···O1 1.87 Å | 0.00 |
| 2 | O1-C2-C3-B4 -56°; C2-C3-B4-O5 -143°; C3-B4-O5-H22 10°; C3-B4-O6-H23 -6°; C17-C18-C19-O20 -139°; C12 on C13 equatorial; C19 on C18 axial; C3 on C18 equatorial; hydrogen bond O6-H···O1 2.00 Å | 2.49 |
| 3 | O1-C2-C3-B4 -109°; C2-C3-B4-O5 17°; C3-B4-O5-H22 -180°; C3-B4-O6-H23 179°; C17-C18-C19-O20 -14°; C12 on C13 equatorial; C19 on C18 axial; C3 on C18 equatorial | 6.90 |
| 4 | O1-C2-C3-B4 104°; C2-C3-B4-O5 -88°; C3-B4-O5-H22 0°; C3-B4-O6-H23 4°; C17-C18-C19-O20 20°; C12 on C13 equatorial; C19 on C18 axial; C3 on C18 equatorial; hydrogen bond O5-H···N8 2.01 Å | 8.87 |

**O=C[C@]1(B(O)O)c2nnccc2[C@H]2CCCC[C@]21C=O**

| conformer | shape | relative energy (kcal/mol) |
| --- | --- | --- |
| 1 | O1-C2-C3-B4 117°; C2-C3-B4-O5 -104°; C3-B4-O5-H22 0°; C3-B4-O6-H23 -176°; C17-C18-C19-O20 -125°; C12 on C13 axial; C19 on C18 axial; C3 on C18 equatorial; hydrogen bond O5-H···N8 1.89 Å | 0.00 |
| 2 | O1-C2-C3-B4 -75°; C2-C3-B4-O5 59°; C3-B4-O5-H22 -11°; C3-B4-O6-H23 11°; C17-C18-C19-O20 -119°; C12 on C13 axial; C19 on C18 axial; C3 on C18 equatorial; hydrogen bond O6-H···N8 1.98 Å | 2.92 |
| 3 | O1-C2-C3-B4 9°; C2-C3-B4-O5 -97°; C3-B4-O5-H22 2°; C3-B4-O6-H23 -174°; C17-C18-C19-O20 -115°; hydrogen bond O5-H···N8 1.94 Å | 6.58 |
| 4 | O1-C2-C3-B4 -77°; C2-C3-B4-O5 -119°; C3-B4-O5-H22 12°; C3-B4-O6-H23 -11°; C17-C18-C19-O20 -122°; hydrogen bond O5-H···N8 2.01 Å | 7.67 |
| 5 | O1-C2-C3-B4 94°; C2-C3-B4-O5 81°; C3-B4-O5-H22 -172°; C3-B4-O6-H23 2°; C17-C18-C19-O20 -7°; C12 on C13 equatorial; C19 on C18 equatorial; C3 on C18 axial; hydrogen bond O6-H···N8 1.93 Å | 9.28 |